**Calculated bond lengths and angles (isolated molecules, atoms numbered as in the SMILES, hydrogens last)**

CC(C)(C)c1cscc1-c1ccccc1:

bond,length (Å)
C1-C2,1.528
C2-C3,1.532
C2-C4,1.532
C2-C5,1.521
C5:C6,1.371
C6:S7,1.708
S7:C8,1.705
C8:C9,1.369
C9-C10,1.487
C10:C11,1.396
C11:C12,1.390
C12:C13,1.391
C13:C14,1.391
C14:C15,1.390
C9:C5,1.444
C15:C10,1.396
C1-H16,1.090
C1-H17,1.090
C1-H18,1.090
C3-H19,1.087
C3-H20,1.092
C3-H21,1.091
C4-H22,1.091
C4-H23,1.088
C4-H24,1.091
C6-H25,1.076
C8-H26,1.077
C11-H27,1.082
C12-H28,1.081
C13-H29,1.081
C14-H30,1.081
C15-H31,1.082

angle,value (degrees)
C1-C2-C3,108.0
C1-C2-C4,107.9
C1-C2-C5,110.6
C3-C2-C4,109.4
C3-C2-C5,110.6
C4-C2-C5,110.3
C2-C5-C6,123.0
C2-C5-C9,126.5
C6-C5-C9,110.5
C5-C6-S7,113.4
C6-S7-C8,91.4
S7-C8-C9,112.5
C8-C9-C10,119.7
C8-C9-C5,112.2

C[C@H](C#N)C[C@](C)(CCCO)c1cnnnc1C#N:

bond,length (Å)
C1-C2,1.530
C2-C3,1.467
C3#N4,1.157
C2-C5,1.535
C5-C6,1.553
C6-C7,1.532
C6-C8,1.548
C8-C9,1.525
C9-C10,1.521
C10-O11,1.418
C6-C12,1.522
C12:C13,1.392
C13:N14,1.334
N14:N15,1.322
N15:N16,1.314
N16:C17,1.343
C17-C18,1.442
C18#N19,1.157
C17:C12,1.394
C1-H20,1.088
C1-H21,1.089
C1-H22,1.087
C2-H23,1.092
C5-H24,1.091
C5-H25,1.091
C7-H26,1.091
C7-H27,1.087
C7-H28,1.088
C8-H29,1.094
C8-H30,1.091
C9-H31,1.091
C9-H32,1.091
C10-H33,1.088
C10-H34,1.094
O11-H35,0.958
C13-H36,1.079

angle,value (degrees)
C1-C2-C3,110.2
C1-C2-C5,110.4
C3-C2-C5,112.1
C2-C3-N4,179.4
C2-C5-C6,118.0
C5-C6-C7,110.1
C5-C6-C8,109.2
C5-C6-C12,111.3
C7-C6-C8,108.6
C7-C6-C12,110.6
C8-C6-C12,107.0
C6-C8-C9,115.3
C8-C9-C10,111.7
C9-C10-O11,112.5

c1ccc2c(c1)NCCCN2:

bond,length (Å)
C1:C2,1.389
C2:C3,1.387
C3:C4,1.397
C4:C5,1.407
C5:C6,1.397
C5-N7,1.406
N7-C8,1.460
C8-C9,1.515
C9-C10,1.516
C10-N11,1.460
C6:C1,1.387
N11-C4,1.406
C1-H12,1.080
C2-H13,1.080
C3-H14,1.083
C6-H15,1.083
N7-H16,1.008
C8-H17,1.090
C8-H18,1.099
C9-H19,1.090
C9-H20,1.093
C10-H21,1.089
C10-H22,1.099
N11-H23,1.009

angle,value (degrees)
C2-C1-C6,119.3
C1-C2-C3,119.3
C2-C3-C4,122.0
C3-C4-C5,118.7
C3-C4-N11,119.3
C5-C4-N11,121.8
C4-C5-C6,118.7
C4-C5-N7,121.8
C6-C5-N7,119.3
C5-C6-C1,122.0
C5-N7-C8,119.1
N7-C8-C9,112.8
C8-C9-C10,112.9
C9-C10-N11,112.7